Reaction energies (computed, gas phase, 298.15 K, ±3 kJ/mol):

reaction,ΔH (kJ/mol)
OC(=CCF)CC1CCC1 + hydrogen ([H][H]) ⇌ CCCCCC(O)=CCF,-134
OC(=CCF)CC1CCC1 + water (O) ⇌ OC(CF)C(O)CC1CCC1,-25
OC(=CCF)CC1CCC1 + bromine (BrBr) ⇌ OC(Br)(CC1CCC1)C(Br)CF,-105
OC(=CCF)CC1CCC1 + water (O) ⇌ OC(O)(CCF)CC1CCC1,-66
COP(=O)(CCCC=O)OC + chlorine (ClCl) ⇌ COP(=O)(OC)C(Cl)CCC=O + hydrogen chloride (Cl),-106
COP(=O)(CCCC=O)OC + methylamine (CN) ⇌ CN=CCCCP(=O)(OC)OC + water (O),-13
COP(=O)(CCCC=O)OC + water (O) ⇌ methanol (CO) + COP(=O)(O)CCCC=O,0
COP(=O)(CCCC=O)OC + hydrogen cyanide (C#N) ⇌ COP(=O)(CCCC(O)C#N)OC,-65
O=C(O)CC(=O)O[N+](=O)[O-] + chlorine (ClCl) ⇌ O=C(O)C(Cl)C(=O)O[N+](=O)[O-] + hydrogen chloride (Cl),-84
O=C(O)CC(=O)O[N+](=O)[O-] + water (O) ⇌ malonic acid (O=C(O)CC(=O)O) + nitric acid (O[N+](=O)[O-]),-36
O=C(O)CC(=O)O[N+](=O)[O-] + methylamine (CN) ⇌ CNC(=O)CC(=O)O[N+](=O)[O-] + water (O),-43
O=C(O)CC(=O)O[N+](=O)[O-] ⇌ CC(=O)O[N+](=O)[O-] + carbon dioxide (O=C=O),-51